Proton affinities (calculated, isolated molecules, 298.15 K, machine-learned potential, ±0.4 kcal/mol):

C#CCC(O)C(C)O:

| ion formed | atom | proton affinity (kcal/mol) |
| --- | --- | --- |
| C#CCC(O)C(C)[OH2+] | O | 200.7 |
| C#CCC([OH2+])C(C)O | O | 198.8 |

O=C(O)N[SiH3]:

| ion formed | atom | proton affinity (kcal/mol) |
| --- | --- | --- |
| OC(=[OH+])N[SiH3] | O | 197.1 |

O=C(O)CSCBr:

| ion formed | atom | proton affinity (kcal/mol) |
| --- | --- | --- |
| OC(=[OH+])CSCBr | O | 194.6 |
| O=C(O)C[SH+]CBr | S | 190.2 |
| O=C([OH2+])CSCBr | O | 175.3 |

C[Si](C)(C)C=NO:

| ion formed | atom | proton affinity (kcal/mol) |
| --- | --- | --- |
| C[Si](C)(C)C=[NH+]O | N | 208.8 |

C=COC(=O)CB(O)O:

| ion formed | atom | proton affinity (kcal/mol) |
| --- | --- | --- |
| C=COC(=[OH+])CB(O)O | O | 202.5 |
| C=COC(=O)CB(O)[OH2+] | O | 178.9 |

CSSCN(C)C:

| ion formed | atom | proton affinity (kcal/mol) |
| --- | --- | --- |
| CSSC[NH+](C)C | N | 227.7 |

NC(=O)c1cc(S)no1:

| ion formed | atom | proton affinity (kcal/mol) |
| --- | --- | --- |
| NC(=O)c1cc(S)[nH+]o1 | N | 200.7 |
| NC(=[OH+])c1cc(S)no1 | O | 200.3 |
| NC(=O)c1cc([SH2+])no1 | S | 172.9 |